Relaxed molecules, computed positions (Å). Atoms in the order of the SMILES, hydrogens last

atom x y z
C1 2.769 -1.643 1.060
P2 2.383 -0.072 0.197
C3 2.306 1.045 1.655
C4 0.571 -0.352 -0.090
N5 0.458 -1.426 -1.071
C6 -0.135 0.953 -0.499
C7 -1.592 0.757 -0.699
C8 -2.382 0.645 -1.797
C9 -3.712 0.395 -1.321
C10 -3.623 0.370 0.029
O11 -2.340 0.585 0.429
H12 2.648 -2.468 0.363
H13 3.802 -1.623 1.406
H14 2.109 -1.801 1.916
H15 3.296 1.085 2.109
H16 2.040 2.057 1.356
H17 1.593 0.691 2.402
H18 0.126 -0.708 0.844
H19 -0.518 -1.610 -1.275
H20 0.888 -1.138 -1.944
H21 0.300 1.320 -1.430
H22 0.019 1.719 0.264
H23 -2.058 0.740 -2.819
H24 -4.605 0.257 -1.903
H25 -4.342 0.223 0.814

Bonds of each atom but hydrogen, with their lengths:
C1: P2 1.834, H12 1.087, H13 1.090, H14 1.092
P2: C1 1.834, C3 1.838, C4 1.856
C3: P2 1.838, H15 1.090, H16 1.088, H17 1.092
C4: P2 1.856, N5 1.459, C6 1.539, H18 1.094
N5: C4 1.459, H19 1.014, H20 1.015
C6: C4 1.539, C7 1.484, H21 1.091, H22 1.092
C7: C6 1.484, C8 1.357, O11 1.364
C8: C7 1.357, C9 1.435, H23 1.076
C9: C8 1.435, C10 1.353, H24 1.075
C10: C9 1.353, O11 1.361, H25 1.075
O11: C7 1.364, C10 1.361

Aromatic bonds: C7:C8, C7:O11, C8:C9, C9:C10, C10:O11

SMILES: CP(C)[C@H](N)Cc1ccco1

atom x y z
C1 -1.487 -1.370 2.311
N2 -0.314 -0.539 2.115
C3 -0.155 0.085 1.010
C4 -1.082 0.041 -0.181
C5 -0.620 -1.013 -1.180
C6 -1.432 -0.993 -2.444
O7 -2.238 -0.153 -2.749
O8 -1.142 -2.045 -3.236
C9 1.064 0.886 0.865
C10 1.454 1.684 -0.184
C11 2.719 2.292 0.028
C12 3.259 1.939 1.233
S13 2.249 0.876 2.113
H14 -1.251 -2.129 3.053
H15 -1.839 -1.870 1.407
H16 -2.304 -0.765 2.708
H17 -1.108 1.013 -0.669
H18 -2.101 -0.170 0.137
H19 0.424 -0.853 -1.458
H20 -0.666 -2.017 -0.756
H21 -1.687 -1.948 -4.028
H22 0.859 1.837 -1.072
H23 3.200 2.954 -0.674
H24 4.201 2.256 1.650

Bonds of each atom but hydrogen, with their lengths:
C1: N2 1.451, H14 1.087, H15 1.091, H16 1.091
N2: C1 1.451, C3 1.279
C3: N2 1.279, C4 1.510, C9 1.466
C4: C3 1.510, C5 1.524, H17 1.088, H18 1.088
C5: C4 1.524, C6 1.502, H19 1.092, H20 1.091
C6: C5 1.502, O7 1.203, O8 1.348
O7: C6 1.203
O8: C6 1.348, H21 0.966
C9: C3 1.466, C10 1.375, S13 1.721
C10: C9 1.375, C11 1.419, H22 1.080
C11: C10 1.419, C12 1.367, H23 1.078
C12: C11 1.367, S13 1.710, H24 1.078
S13: C9 1.721, C12 1.710

Double bonds: N2=C3, C6=O7
Aromatic bonds: C9:C10, C9:S13, C10:C11, C11:C12, C12:S13

SMILES: C/N=C(\CCC(=O)O)c1cccs1

atom x y z
C1 -4.565 1.088 0.752
N2 -3.653 2.078 0.227
C3 -4.242 3.024 -0.699
C4 -2.367 1.682 -0.036
C5 -1.790 0.503 0.294
C6 -0.392 0.264 0.051
C7 0.252 -0.873 0.383
C8 1.664 -1.163 0.161
C9 2.192 -2.360 0.666
C10 3.526 -2.694 0.495
C11 4.345 -1.815 -0.194
N12 5.755 -2.155 -0.384
O13 6.153 -3.214 0.082
O14 6.454 -1.360 -0.998
C15 3.862 -0.622 -0.716
C16 2.528 -0.304 -0.536
H17 -5.510 1.570 0.989
H18 -4.159 0.656 1.663
H19 -4.751 0.279 0.034
H20 -4.612 2.536 -1.608
H21 -3.496 3.763 -0.983
H22 -5.072 3.539 -0.219
H23 -1.768 2.439 -0.530
H24 -2.364 -0.283 0.766
H25 0.156 1.070 -0.427
H26 -0.315 -1.656 0.876
H27 1.539 -3.034 1.203
H28 3.936 -3.613 0.885
H29 4.532 0.034 -1.250
H30 2.156 0.622 -0.948

Bonds of each atom but hydrogen, with their lengths:
C1: N2 1.445, H17 1.087, H18 1.087, H19 1.098
N2: C1 1.445, C3 1.449, C4 1.371
C3: N2 1.449, H20 1.096, H21 1.088, H22 1.088
C4: N2 1.371, C5 1.353, H23 1.084
C5: C4 1.353, C6 1.439, H24 1.082
C6: C5 1.439, C7 1.348, H25 1.086
C7: C6 1.348, C8 1.458, H26 1.085
C8: C7 1.458, C9 1.402, C16 1.404
C9: C8 1.402, C10 1.386, H27 1.081
C10: C9 1.386, C11 1.385, H28 1.079
C11: C10 1.385, N12 1.463, C15 1.389
N12: C11 1.463, O13 1.224, O14 1.224
O13: N12 1.224
O14: N12 1.224
C15: C11 1.389, C16 1.383, H29 1.079
C16: C8 1.404, C15 1.383, H30 1.080

Double bonds: C4=C5, C6=C7, N12=O13
Aromatic bonds: C8:C9, C8:C16, C9:C10, C10:C11, C11:C15, C15:C16

SMILES: CN(C)/C=C/C=C/c1ccc([N+](=O)[O-])cc1

atom x y z
C1 0.151 -0.620 2.111
C2 0.382 -1.141 0.698
C3 -0.113 -2.576 0.562
C4 -0.265 -0.247 -0.380
C5 -1.778 0.026 -0.179
C6 -1.898 1.455 0.391
C7 -0.574 2.073 0.045
C8 0.294 1.158 -0.396
S9 1.949 1.628 -0.820
C10 1.912 1.041 -2.519
O11 2.898 0.738 -0.105
H12 0.675 -1.248 2.831
H13 -0.910 -0.636 2.372
H14 0.521 0.398 2.227
H15 1.457 -1.124 0.510
H16 -1.185 -2.647 0.750
H17 0.390 -3.224 1.280
H18 0.079 -2.968 -0.437
H19 -0.100 -0.739 -1.342
H20 -2.247 -0.716 0.465
H21 -2.281 -0.017 -1.145
H22 -2.036 1.458 1.476
H23 -2.736 2.004 -0.038
H24 -0.345 3.123 0.167
H25 1.742 -0.033 -2.519
H26 1.131 1.567 -3.066
H27 2.888 1.262 -2.944

Bonds of each atom but hydrogen, with their lengths:
C1: C2 1.524, H12 1.090, H13 1.093, H14 1.089
C2: C1 1.524, C3 1.524, C4 1.543, H15 1.091
C3: C2 1.524, H16 1.091, H17 1.090, H18 1.090
C4: C2 1.543, C5 1.551, C8 1.512, H19 1.093
C5: C4 1.551, C6 1.543, H20 1.089, H21 1.090
C6: C5 1.543, C7 1.502, H22 1.094, H23 1.090
C7: C6 1.502, C8 1.336, H24 1.082
C8: C4 1.512, C7 1.336, S9 1.772
S9: C8 1.772, C10 1.798, O11 1.485
C10: S9 1.798, H25 1.087, H26 1.089, H27 1.087
O11: S9 1.485

Double bonds: C7=C8, S9=O11

SMILES: CC(C)[C@H]1CCC=C1[S@](C)=O

atom x y z
C1 0.463 -1.796 3.378
C2 0.539 -1.261 2.300
C3 0.600 -0.607 0.995
C4 -0.245 -1.348 -0.042
C5 -0.181 -0.664 -1.396
N6 -0.581 0.735 -1.252
N7 -0.784 1.388 -2.467
O8 -1.046 0.694 -3.435
O9 -0.733 2.607 -2.458
C10 0.185 1.518 -0.284
C11 0.122 0.844 1.073
H12 0.404 -2.270 4.326
H13 1.643 -0.610 0.659
H14 -1.279 -1.381 0.302
H15 0.101 -2.375 -0.151
H16 0.835 -0.719 -1.808
H17 -0.855 -1.138 -2.098
H18 -0.244 2.512 -0.239
H19 1.225 1.611 -0.621
H20 0.735 1.407 1.776
H21 -0.904 0.859 1.443

Bonds of each atom but hydrogen, with their lengths:
C1: C2 1.206, H12 1.062
C2: C1 1.206, C3 1.461
C3: C2 1.461, C4 1.529, C11 1.530, H13 1.096
C4: C3 1.529, C5 1.518, H14 1.090, H15 1.089
C5: C4 1.518, N6 1.462, H16 1.098, H17 1.082
N6: C5 1.462, N7 1.394, C10 1.462
N7: N6 1.394, O8 1.220, O9 1.220
O8: N7 1.220
O9: N7 1.220
C10: N6 1.462, C11 1.516, H18 1.084, H19 1.097
C11: C3 1.530, C10 1.516, H20 1.089, H21 1.091

Double bond: N7=O8
Triple bond: C1#C2

SMILES: C#CC1CCN([N+](=O)[O-])CC1

atom x y z
O1 3.339 1.289 -0.020
C2 2.150 1.266 0.130
O3 1.467 2.324 0.562
C4 1.374 -0.010 -0.181
C5 -0.114 -0.015 0.013
O6 -0.777 0.924 0.405
O7 -0.668 -1.182 -0.294
Si8 -2.349 -1.341 -0.130
H9 0.520 2.092 0.612
H10 1.800 -0.811 0.422
H11 1.585 -0.283 -1.215
H12 -3.018 -0.388 -1.022
H13 -2.727 -1.138 1.272
H14 -2.583 -2.725 -0.553

Bonds of each atom but hydrogen, with their lengths:
O1: C2 1.199
C2: O1 1.199, O3 1.331, C4 1.525
O3: C2 1.331, H9 0.976
C4: C2 1.525, C5 1.501, H10 1.089, H11 1.090
C5: C4 1.501, O6 1.214, O7 1.328
O6: C5 1.214
O7: C5 1.328, Si8 1.696
Si8: O7 1.696, H12 1.467, H13 1.466, H14 1.466

Double bonds: O1=C2, C5=O6

SMILES: O=C(O)CC(=O)O[SiH3]